**Computed conformers (gas phase, atoms numbered as in the SMILES, hydrogens last, ±0.4 kJ/mol)**

**C[C@@H]1CCC[C@@H]2CN(P(C)C)C[C@H]21**

conformer  shape                                                                                relative energy (kJ/mol)
1          C7-N8-P9-C10 -102°; C1 on C2 equatorial; C7 on C6 equatorial; C12 on C13 equatorial  0.00
2          C7-N8-P9-C10 161°; C1 on C2 equatorial; C7 on C6 equatorial; C12 on C13 equatorial   10.57
3          C7-N8-P9-C10 -100°                                                                   24.82
4          C7-N8-P9-C10 51°                                                                     25.15
5          C7-N8-P9-C10 114°                                                                    25.91

**C[C@@H]1CCC[C@H]2CN(P(C)C)C[C@@H]21**

conformer  shape                                                                         relative energy (kJ/mol)
1          C7-N8-P9-C10 73°; C1 on C2 axial; C7 on C6 equatorial; C12 on C13 equatorial  0.00
2          C7-N8-P9-C10 51°                                                              9.53
3          C7-N8-P9-C10 -161°                                                            9.86
4          C7-N8-P9-C10 69°                                                              19.72

**C[C@@H]1CCC[C@H]2CN(P(C)C)C[C@H]21**

conformer  shape                                                                          relative energy (kJ/mol)
1          C7-N8-P9-C10 51°; C1 on C2 equatorial; C7 on C6 axial; C12 on C13 equatorial   0.00
2          C7-N8-P9-C10 -102°; C1 on C2 axial; C7 on C6 equatorial; C12 on C13 axial      4.08
3          C7-N8-P9-C10 169°; C1 on C2 equatorial; C7 on C6 axial; C12 on C13 equatorial  10.50
4          C7-N8-P9-C10 -64°; C1 on C2 equatorial; C7 on C6 axial; C12 on C13 equatorial  11.51
5          C7-N8-P9-C10 -166°                                                             13.22

**C[C@@H]1CCC[C@@H]2CNCC[C@H]21**

conformer  shape                                                                                                       relative energy (kJ/mol)
1          C1 on C2 equatorial; C7 on C6 equatorial; C10 on C11 equatorial; C5 on C6 equatorial; C2 on C11 equatorial  0.00
2          differs in other angles                                                                                     23.66
3          differs in other angles                                                                                     23.67

**C[C@@H]1CCC[C@H]2CNCC[C@@H]21**

conformer  shape                                                                                                  relative energy (kJ/mol)
1          C1 on C2 axial; C7 on C6 equatorial; C10 on C11 equatorial; C5 on C6 equatorial; C2 on C11 equatorial  0.00
2          C1 on C2 axial; C7 on C6 equatorial; C10 on C11 equatorial; C5 on C6 equatorial; C2 on C11 equatorial  2.37
3          differs in other angles                                                                                23.41
4          differs in other angles                                                                                33.35

**C[C@@H]1CCC[C@H]2CNCC[C@H]21**

conformer  shape                                                                                             relative energy (kJ/mol)
1          C1 on C2 equatorial; C7 on C6 axial; C10 on C11 equatorial; C5 on C6 equatorial; C2 on C11 axial  0.00
2          differs in other angles                                                                           15.92
3          differs in other angles                                                                           21.51
4          differs in other angles                                                                           25.44
5          differs in other angles                                                                           29.15